Calculated forces (kJ/mol/Å, ±0.9) and positions (Å), distorted molecules. Atoms in the order of the SMILES, hydrogens last

**C#CBCO**

Energy above the relaxed shape: 292.0 kJ/mol

atom,Fx (kJ/mol/Å),Fy (kJ/mol/Å),Fz (kJ/mol/Å),x (Å),y (Å),z (Å)
C1,-129.2,-859.9,806.1,0.414,2.273,-1.035
C2,172.7,1169.7,-1065.7,0.282,1.295,-0.029
B3,74.5,-682.2,612.0,-0.021,0.294,0.816
C4,-214.7,99.5,-468.2,-0.182,-1.251,0.487
O5,130.5,329.8,25.1,-0.480,-1.520,-1.064
H6,36.4,165.4,-106.0,0.571,3.124,-1.578
H7,-65.1,123.8,-140.7,0.251,0.167,2.085
H8,-40.3,-33.1,118.6,-1.156,-1.577,0.782
H9,96.6,-29.1,90.8,0.561,-1.981,0.652
H10,-61.3,-283.9,127.9,-0.262,-0.602,-1.522

**[C-]#[N+]CP(C)C**

Energy above the relaxed shape: 799.9 kJ/mol

atom,Fx (kJ/mol/Å),Fy (kJ/mol/Å),Fz (kJ/mol/Å),x (Å),y (Å),z (Å)
C1,250.0,2637.1,1253.9,-0.806,2.588,-0.462
N2,-343.3,-3051.7,-1194.9,-0.886,1.689,-0.908
C3,476.1,291.6,-20.9,-1.104,0.111,-1.101
P4,235.7,486.8,135.8,-0.148,-1.259,-0.202
C5,-769.6,-1785.1,-523.6,-0.443,-0.491,1.629
C6,207.6,-737.0,-35.1,1.535,-0.165,-0.447
H7,-573.8,-24.1,88.7,-1.957,-0.334,-0.952
H8,46.2,3.3,-160.7,-0.886,-0.069,-2.104
H9,201.6,43.3,80.8,-1.570,-0.801,1.686
H10,150.3,1949.5,-96.7,-0.395,0.329,1.588
H11,384.8,-327.8,425.0,0.170,-0.975,2.168
H12,-148.1,235.7,-121.1,2.267,-0.990,0.189
H13,-99.5,276.0,277.1,1.938,-0.661,-1.572
H14,-18.1,2.6,-108.7,1.634,0.786,0.085

**C=C[C@@H](C)C[C@@H](C=C)C(=O)OC**

Energy above the relaxed shape: 105.9 kJ/mol

atom,Fx (kJ/mol/Å),Fy (kJ/mol/Å),Fz (kJ/mol/Å),x (Å),y (Å),z (Å)
C1,-29.4,-25.1,-18.0,1.294,2.090,-1.074
C2,191.4,-15.1,101.6,1.463,0.769,-1.119
C3,-663.6,436.5,-304.4,0.665,-0.308,-1.660
C4,144.4,-112.6,-16.7,1.168,-0.941,-2.891
C5,76.6,-130.6,107.3,-0.053,-1.197,-0.723
C6,10.0,17.8,-15.4,-0.884,-0.571,0.399
C7,1.9,-5.8,-3.6,-1.621,-1.636,1.166
C8,0.2,3.2,-2.4,-2.945,-1.683,1.293
C9,2.8,1.4,2.7,-0.001,0.162,1.387
O10,-0.7,1.5,-0.7,1.021,-0.283,1.847
O11,0.2,-0.8,-0.1,-0.518,1.347,1.735
C12,0.3,0.7,-1.8,0.270,2.077,2.680
H13,0.5,-9.2,-0.6,2.033,2.739,-0.623
H14,-4.6,-1.5,-2.9,0.408,2.555,-1.486
H15,48.3,44.5,29.6,2.356,0.331,-0.684
H16,209.4,-142.5,101.8,-0.345,0.384,-2.139
H17,-9.8,8.6,21.3,0.469,-1.629,-3.365
H18,40.3,-43.1,-58.1,2.016,-1.521,-2.524
H19,-7.4,12.4,21.3,1.535,-0.247,-3.645
H20,-25.1,-55.3,52.3,0.770,-1.761,-0.277
H21,11.6,15.3,-12.7,-0.687,-1.913,-1.251
H22,1.9,1.2,-3.1,-1.604,0.137,-0.012
H23,-0.2,0.3,-0.2,-0.999,-2.395,1.628
H24,1.1,-1.2,0.0,-3.579,-0.928,0.846
H25,0.6,0.3,0.9,-3.427,-2.476,1.845
H26,0.1,0.0,1.1,0.383,1.507,3.598
H27,0.2,-0.8,0.3,-0.271,2.999,2.861
H28,-1.0,-0.3,0.6,1.254,2.282,2.264

**CC[C@@](N)(C#N)CCC(C)=O**

Energy above the relaxed shape: 172.1 kJ/mol

atom,Fx (kJ/mol/Å),Fy (kJ/mol/Å),Fz (kJ/mol/Å),x (Å),y (Å),z (Å)
C1,-0.4,-4.6,1.0,2.761,-1.792,-0.508
C2,-6.9,-16.8,22.3,1.581,-1.116,-1.190
C3,-49.4,121.9,-272.1,0.783,-0.162,-0.283
N4,563.4,-236.8,693.9,-0.024,-0.639,0.735
C5,-17.6,-15.6,22.7,1.700,0.892,0.209
N6,2.7,0.9,-2.7,2.428,1.715,0.568
C7,31.0,80.1,-129.1,-0.328,0.510,-1.103
C8,-5.8,8.4,-7.5,-1.249,1.379,-0.265
C9,-4.0,-0.5,-4.3,-2.320,0.590,0.464
C10,0.6,0.2,-0.7,-2.898,1.238,1.690
O11,-16.2,6.0,-4.2,-2.702,-0.489,0.063
H12,0.1,-0.4,1.8,2.441,-2.418,0.325
H13,1.3,1.2,0.7,3.470,-1.057,-0.130
H14,-1.2,0.6,1.1,3.287,-2.435,-1.211
H15,-2.8,4.3,5.4,1.929,-0.553,-2.058
H16,0.1,-0.7,-1.8,0.873,-1.863,-1.553
H17,-170.6,-189.0,-152.7,-0.520,-1.452,0.601
H18,-317.1,230.2,-160.0,0.886,-1.284,1.432
H19,4.8,-1.7,3.8,-0.916,-0.279,-1.577
H20,-13.9,12.0,-16.7,0.139,1.096,-1.893
H21,-0.6,-0.1,0.5,-0.688,1.982,0.451
H22,1.8,-0.1,-2.8,-1.784,2.084,-0.908
H23,0.6,0.5,-0.2,-3.778,0.697,2.024
H24,-0.7,-0.1,0.3,-3.143,2.281,1.491
H25,0.6,0.0,1.1,-2.137,1.226,2.470